# Geometry and vibrations, computed (gas phase, Å, at the energy minimum)

## CC(=O)c1ccc2cc(C(=O)O)oc2c1, C11H8O4

23
CC(=O)c1ccc2cc(C(=O)O)oc2c1
C 1.5014 -2.3974 -2.6557
C 0.0435 -2.0530 -2.4840
O -0.8028 -2.5360 -3.2085
C -0.3424 -1.1014 -1.3965
C -1.7104 -0.7886 -1.2457
C -2.1509 0.0780 -0.2675
C -1.1990 0.6512 0.5883
C -1.2332 1.5640 1.6922
C 0.0572 1.7097 2.0871
C 0.5922 2.5361 3.1756
O -0.1017 3.2199 3.8836
O 1.9256 2.4455 3.2908
O 0.9238 0.9690 1.3329
C 0.1494 0.3251 0.4186
C 0.6148 -0.5419 -0.5563
H 1.8947 -2.8571 -1.7492
H 2.0876 -1.4999 -2.8523
H 1.6002 -3.0874 -3.4868
H -2.4055 -1.2557 -1.9276
H -3.2013 0.3084 -0.1629
H -2.0792 2.0526 2.1418
H 2.1682 3.0202 4.0277
H 1.6676 -0.7614 -0.6457

Vibrational wavenumbers, cm⁻¹: 48, 58, 76, 111, 141, 174, 197, 269, 293, 301, 357, 402, 433, 464, 535, 550, 560, 596, 620, 637, 657, 701, 729, 761, 780, 838, 840, 873, 890, 936, 961, 974, 995, 1047, 1076, 1104, 1143, 1187, 1206, 1239, 1282, 1321, 1337, 1380, 1397, 1416, 1459, 1480, 1489, 1519, 1610, 1632, 1664, 1745, 1800, 3048, 3118, 3168, 3199, 3217, 3222, 3272, 3774
Zero-point energy: 106.2 kcal/mol
Entropy at 298.15 K (vibrations below 60 cm^-1 counted as 60): 467.3 J/(mol K)
Rotational constants (GHz): 1.833, 0.289, 0.250

## CCC[C@@H](O)CN(C)C, C7H17NO

26
CCC[C@@H](O)CN(C)C
C 3.1752 -1.3131 -2.1683
C 2.3208 -0.2211 -1.5421
C 1.1022 -0.7849 -0.8262
C 0.2522 0.2860 -0.1760
O -0.2324 1.1588 -1.1815
C -0.9289 -0.3100 0.5752
N -1.8494 0.7347 1.0077
C -3.1604 0.1850 1.3060
C -1.3362 1.4537 2.1626
H 2.5987 -1.8901 -2.8921
H 3.5419 -2.0062 -1.4100
H 4.0384 -0.8968 -2.6859
H 1.9867 0.4802 -2.3064
H 2.9198 0.3536 -0.8307
H 0.4799 -1.3350 -1.5377
H 1.4224 -1.4941 -0.0565
H 0.8848 0.8506 0.5225
H -1.0326 1.5487 -0.8054
H -1.4679 -0.9642 -0.1127
H -0.5749 -0.9209 1.4204
H -3.5565 -0.3167 0.4255
H -3.8393 0.9908 1.5801
H -3.1306 -0.5371 2.1355
H -0.3777 1.9117 1.9294
H -1.2034 0.7918 3.0315
H -2.0326 2.2446 2.4349

Vibrational wavenumbers, cm⁻¹: 57, 69, 94, 106, 141, 224, 249, 255, 261, 300, 343, 385, 406, 459, 505, 551, 601, 751, 856, 862, 904, 921, 1009, 1047, 1064, 1069, 1084, 1116, 1122, 1135, 1171, 1197, 1229, 1268, 1295, 1311, 1312, 1327, 1336, 1368, 1394, 1407, 1417, 1444, 1468, 1470, 1479, 1492, 1495, 1502, 1507, 1508, 1510, 1517, 1519, 2947, 2951, 2956, 2973, 3015, 3031, 3033, 3060, 3072, 3081, 3087, 3088, 3109, 3113, 3128, 3134, 3717
Zero-point energy: 150.7 kcal/mol
Entropy at 298.15 K (vibrations below 60 cm^-1 counted as 60): 437.2 J/(mol K)
Rotational constants (GHz): 4.107, 0.626, 0.616

## O=C(CB(O)O)O/N=C\Br, C3H5BBrNO4

15
O=C(CB(O)O)O/N=C\Br
O 0.2705 0.7523 -1.4386
C -0.1711 0.2794 -0.4285
C 0.4287 0.3815 0.9369
B 2.0091 0.5407 0.9373
O 2.6455 0.3161 2.1176
O 2.7136 0.9079 -0.1575
O -1.3384 -0.4387 -0.3715
N -1.9612 -0.5395 -1.6192
C -3.0382 -1.2027 -1.5550
Br -3.7916 -1.9958 -0.0307
H 0.0965 -0.4436 1.5630
H 0.0120 1.2868 1.3913
H 3.5910 0.4624 2.0412
H 2.1262 1.0287 -0.9158
H -3.5927 -1.3356 -2.4704

Vibrational wavenumbers, cm⁻¹: 20, 32, 70, 91, 139, 164, 272, 321, 363, 414, 486, 498, 544, 584, 620, 716, 760, 774, 811, 848, 883, 946, 993, 1035, 1106, 1121, 1176, 1274, 1313, 1395, 1439, 1466, 1641, 1815, 3039, 3124, 3234, 3720, 3856
Zero-point energy: 61.6 kcal/mol
Entropy at 298.15 K (vibrations below 60 cm^-1 counted as 60): 440.0 J/(mol K)
Rotational constants (GHz): 2.436, 0.319, 0.285